Conformers of CC#C[C@@H]1C[C@@H]1/C=C/CC(C)=O (calculated, gas phase, atoms numbered as in the SMILES, hydrogens last, ±0.004 eV)

conformer: shape | relative energy (eV)
- 1: C5-C6-C7-C8 154°; C7-C8-C9-C10 -105°; C8-C9-C10-C11 80° | 0.000
- 2: C5-C6-C7-C8 146°; C7-C8-C9-C10 115°; C8-C9-C10-C11 -82° | 0.015
- 3: C5-C6-C7-C8 24°; C7-C8-C9-C10 111°; C8-C9-C10-C11 -77° | 0.019
- 4: C5-C6-C7-C8 27°; C7-C8-C9-C10 113°; C8-C9-C10-C11 -76° | 0.020
- 5: C5-C6-C7-C8 16°; C7-C8-C9-C10 101°; C8-C9-C10-C11 51° | 0.038